# Conformers, computed (isolated molecules, atoms numbered as in the SMILES, hydrogens last, from a machine-learned potential, ±0.1 kcal/mol)

## CP(C)NC(=O)c1ccccc1CCCn1cccn1

| conformer | shape | relative energy (kcal/mol) |
| --- | --- | --- |
| 1 | C1-P2-N4-C5 51°; P2-N4-C5-O6 0°; N4-C5-C7-C8 45°; C11-C12-C13-C14 -107°; C12-C13-C14-C15 68° | 0.00 |
| 2 | C1-P2-N4-C5 51°; P2-N4-C5-O6 2°; N4-C5-C7-C8 46°; C11-C12-C13-C14 87°; C12-C13-C14-C15 177° | 0.22 |
| 3 | C1-P2-N4-C5 -179°; P2-N4-C5-O6 5°; N4-C5-C7-C8 50°; C11-C12-C13-C14 65°; C12-C13-C14-C15 61° | 0.59 |
| 4 | C1-P2-N4-C5 136°; P2-N4-C5-O6 -167°; N4-C5-C7-C8 65°; C11-C12-C13-C14 63°; C12-C13-C14-C15 60° | 1.15 |
| 5 | C1-P2-N4-C5 -52°; P2-N4-C5-O6 1°; N4-C5-C7-C8 44°; C11-C12-C13-C14 -85°; C12-C13-C14-C15 -67° | 1.27 |

## CC[SiH2]CCC#N

| conformer | shape | relative energy (kcal/mol) |
| --- | --- | --- |
| 1 | C1-C2-Si3-C4 -58°; C2-Si3-C4-C5 -67°; Si3-C4-C5-C6 68° | 0.00 |
| 2 | C1-C2-Si3-C4 -57°; C2-Si3-C4-C5 -58°; Si3-C4-C5-C6 180° | 0.35 |
| 3 | C1-C2-Si3-C4 -62°; C2-Si3-C4-C5 -178°; Si3-C4-C5-C6 180° | 0.35 |
| 4 | C1-C2-Si3-C4 180°; C2-Si3-C4-C5 -180°; Si3-C4-C5-C6 -180° | 0.40 |
| 5 | C1-C2-Si3-C4 -178°; C2-Si3-C4-C5 -63°; Si3-C4-C5-C6 179° | 0.57 |

## FC(F)(F)c1ccc(-c2ccc(C3CC3)[nH]2)cc1

| conformer | shape | relative energy (kcal/mol) |
| --- | --- | --- |
| 1 | F1-C2-C5-C6 -8°; C7-C8-C9-C10 -157°; C11-C12-C13-C14 -94° | 0.00 |
| 2 | F1-C2-C5-C6 163°; C7-C8-C9-C10 -158°; C11-C12-C13-C14 -101° | 0.01 |
| 3 | F1-C2-C5-C6 106°; C7-C8-C9-C10 -161°; C11-C12-C13-C14 32° | 0.08 |
| 4 | F1-C2-C5-C6 -44°; C7-C8-C9-C10 162°; C11-C12-C13-C14 152° | 0.82 |
| 5 | F1-C2-C5-C6 -71°; C7-C8-C9-C10 -22°; C11-C12-C13-C14 -172° | 1.10 |

## NC(=O)CC(=O)N[C@@H]1OCC[C@@H]1NC1CCC1

| conformer | shape | relative energy (kcal/mol) |
| --- | --- | --- |
| 1 | H18-N1-C2-O3 -169°; N1-C2-C4-C5 -40°; C2-C4-C5-O6 50°; C4-C5-N7-C8 -169°; C5-N7-C8-O9 -87°; hydrogen bond N1-H···O6 1.99 Å | 0.00 |
| 2 | H18-N1-C2-O3 8°; N1-C2-C4-C5 44°; C2-C4-C5-O6 -53°; C4-C5-N7-C8 176°; C5-N7-C8-O9 -156°; hydrogen bond N1-H···O6 2.01 Å; hydrogen bond N13-H···O6 2.26 Å | 0.07 |
| 3 | H18-N1-C2-O3 179°; N1-C2-C4-C5 39°; C2-C4-C5-O6 -62°; C4-C5-N7-C8 180°; C5-N7-C8-O9 -168°; hydrogen bond N1-H···O6 2.05 Å | 0.11 |
| 4 | H18-N1-C2-O3 171°; N1-C2-C4-C5 119°; C2-C4-C5-O6 -94°; C4-C5-N7-C8 -169°; C5-N7-C8-O9 -158°; hydrogen bond N13-H···O3 2.24 Å | 0.59 |
| 5 | H18-N1-C2-O3 169°; N1-C2-C4-C5 41°; C2-C4-C5-O6 -48°; C4-C5-N7-C8 179°; C5-N7-C8-O9 -91°; hydrogen bond N1-H···O6 1.98 Å | 0.76 |

## NC(=O)CC(=O)N[C@@H]1OCC[C@H]1NC1CCC1

| conformer | shape | relative energy (kcal/mol) |
| --- | --- | --- |
| 1 | H18-N1-C2-O3 -2°; N1-C2-C4-C5 -131°; C2-C4-C5-O6 147°; C4-C5-N7-C8 177°; C5-N7-C8-O9 -175°; hydrogen bond N7-H···O3 2.00 Å; hydrogen bond N13-H···O6 2.26 Å | 0.00 |
| 2 | H18-N1-C2-O3 0°; N1-C2-C4-C5 -120°; C2-C4-C5-O6 137°; C4-C5-N7-C8 179°; C5-N7-C8-O9 66°; hydrogen bond N7-H···O3 2.04 Å | 1.44 |
| 3 | H18-N1-C2-O3 -167°; N1-C2-C4-C5 -51°; C2-C4-C5-O6 64°; C4-C5-N7-C8 180°; C5-N7-C8-O9 67°; hydrogen bond N1-H···O6 2.09 Å | 1.95 |
| 4 | H18-N1-C2-O3 -1°; N1-C2-C4-C5 123°; C2-C4-C5-O6 -142°; C4-C5-N7-C8 173°; C5-N7-C8-O9 -101°; hydrogen bond N7-H···O3 2.02 Å | 1.96 |
| 5 | H18-N1-C2-O3 -11°; N1-C2-C4-C5 -64°; C2-C4-C5-O6 68°; C4-C5-N7-C8 -11°; C5-N7-C8-O9 -146°; hydrogen bond N1-H···O6 2.18 Å; hydrogen bond N13-H···O3 2.11 Å | 2.94 |

## C=C[C@@H](Br)OC/C=C/C(C)=O

| conformer | shape | relative energy (kcal/mol) |
| --- | --- | --- |
| 1 | C1-C2-C3-Br4 -122°; C2-C3-O5-C6 170°; C3-O5-C6-C7 -177°; O5-C6-C7-C8 0°; C7-C8-C9-C10 1° | 0.00 |
| 2 | C1-C2-C3-Br4 -123°; C2-C3-O5-C6 165°; C3-O5-C6-C7 -80°; O5-C6-C7-C8 -6°; C7-C8-C9-C10 1° | 0.01 |
| 3 | C1-C2-C3-Br4 109°; C2-C3-O5-C6 173°; C3-O5-C6-C7 -172°; O5-C6-C7-C8 1°; C7-C8-C9-C10 0° | 0.21 |
| 4 | C1-C2-C3-Br4 -123°; C2-C3-O5-C6 169°; C3-O5-C6-C7 176°; O5-C6-C7-C8 130°; C7-C8-C9-C10 1° | 0.23 |